## Conformers, calculated (isolated molecules, atoms numbered as in the SMILES, hydrogens last, from a machine-learned potential, ±0.4 kJ/mol)

### C=C(C)[C@H]1CC[C@@H](C2CC2)CC1

conformer,shape,relative energy (kJ/mol)
1,C1-C2-C4-C5 118°; C6-C7-C8-C9 -153°; C2 on C4 equatorial; C8 on C7 axial,0.0
2,C1-C2-C4-C5 -16°; C6-C7-C8-C9 -152°; C2 on C4 equatorial; C8 on C7 axial,0.8
3,C1-C2-C4-C5 124°; C6-C7-C8-C9 122°; C2 on C4 equatorial; C8 on C7 axial,12.5
4,C1-C2-C4-C5 126°; C6-C7-C8-C9 131°; C2 on C4 equatorial; C8 on C7 axial,12.8
5,C1-C2-C4-C5 -14°; C6-C7-C8-C9 122°; C2 on C4 equatorial; C8 on C7 axial,13.3

### C=C(C)[C@H]1CC[C@H](C2CC2)CC1

conformer,shape,relative energy (kJ/mol)
1,C1-C2-C4-C5 118°; C6-C7-C8-C9 82°; C2 on C4 equatorial; C8 on C7 equatorial,0.0
2,C1-C2-C4-C5 -17°; C6-C7-C8-C9 83°; C2 on C4 equatorial; C8 on C7 equatorial,0.8
3,C1-C2-C4-C5 117°; C6-C7-C8-C9 -45°; C2 on C4 equatorial; C8 on C7 equatorial,7.0
4,C1-C2-C4-C5 123°; C6-C7-C8-C9 155°,27.5
5,C1-C2-C4-C5 129°; C6-C7-C8-C9 85°,29.7

### OCc1[nH]nnc1/C=N\O

conformer,shape,relative energy (kJ/mol)
1,H11-O1-C2-C3 -177°; O1-C2-C3-N4 4°; N6-C7-C8-N9 173°; C8-N9-O10-H16 -179°,0.0
2,H11-O1-C2-C3 65°; O1-C2-C3-N4 94°; N6-C7-C8-N9 -162°; C8-N9-O10-H16 179°; hydrogen bond O1-H···O10 2.11 Å,0.5
3,H11-O1-C2-C3 87°; O1-C2-C3-N4 15°; N6-C7-C8-N9 164°; C8-N9-O10-H16 -177°,2.0
4,H11-O1-C2-C3 -179°; O1-C2-C3-N4 1°; N6-C7-C8-N9 0°; C8-N9-O10-H16 0°; hydrogen bond O10-H···N6 1.82 Å,9.4
5,H11-O1-C2-C3 -70°; O1-C2-C3-N4 -38°; N6-C7-C8-N9 1°; C8-N9-O10-H16 0°; hydrogen bond O10-H···N6 1.82 Å,10.6

### N#C[C@@H]1CCCCCCN1

conformer,shape,relative energy (kJ/mol)
1,differs in other angles,0.0
2,differs in other angles,10.3
3,differs in other angles,12.9
4,differs in other angles,17.1
5,differs in other angles,23.8

### C#CCCSCC#C

conformer,shape,relative energy (kJ/mol)
1,C2-C3-C4-S5 178°; C3-C4-S5-C6 66°; C4-S5-C6-C7 53°,0.0
2,C2-C3-C4-S5 -70°; C3-C4-S5-C6 86°; C4-S5-C6-C7 56°,2.0
3,C2-C3-C4-S5 59°; C3-C4-S5-C6 59°; C4-S5-C6-C7 52°,2.1
4,C2-C3-C4-S5 179°; C3-C4-S5-C6 92°; C4-S5-C6-C7 -65°,3.4
5,C2-C3-C4-S5 -178°; C3-C4-S5-C6 -90°; C4-S5-C6-C7 68°,3.4

### COC/N=C\Cl

conformer,shape,relative energy (kJ/mol)
1,C1-O2-C3-N4 67°; O2-C3-N4-C5 173°,0.0
2,C1-O2-C3-N4 -179°; O2-C3-N4-C5 179°,8.2
3,C1-O2-C3-N4 -180°; O2-C3-N4-C5 77°,15.7